Computed interaction energies (isolated molecules, molecules kept rigid in the shapes that they have in contact, zero with the same shapes far apart, machine-learned potential, ±0.4 kJ/mol)

NCC(F)F and OC=O, N···H

distance (Å): interaction energy (kJ/mol)
1.35: -16
1.55: -47
1.75: -54
1.95: -51
2.15: -43
2.45: -32
2.75: -23
3.25: -13
3.75: -8
4.75: -3
5.75: -1
7.75: 0

CC#CCO and CN, H···N

1.49: -15
1.69: -36
1.89: -40
2.09: -38
2.29: -33
2.59: -24
2.89: -18
3.39: -10
3.89: -6
4.89: -2
5.89: -1
7.89: 0

OC(O)CCF and CNC(C)=O, H···O

1.40: -17
1.60: -40
1.80: -45
2.00: -42
2.20: -37
2.50: -29
2.80: -21
3.30: -13
3.80: -9
4.80: -4
5.80: -2
7.80: -1

CC and O=C=O, C···C

3.00: -1
3.20: -4
3.40: -5
3.60: -5
3.80: -4
4.10: -3
4.40: -2
4.90: -1
5.40: -1
6.40: 0
7.40: 0
9.40: 0

CSC(=O)CO and OC=O, O···H

1.33: -20
1.53: -56
1.73: -64
1.93: -60
2.13: -52
2.43: -38
2.73: -28
3.23: -16
3.73: -9
4.73: -4
5.73: -2
7.73: -1

OC/C=C/CO and C=O, H···O

1.56: -15
1.76: -31
1.96: -35
2.16: -33
2.36: -29
2.66: -23
2.96: -18
3.46: -11
3.96: -7
4.96: -2
5.96: -1
7.96: 0